Conformers of C[Si](C)(C)CC(=O)OC(=O)CC=O, calculated (isolated molecules, atoms numbered as in the SMILES, hydrogens last, ±0.1 kcal/mol):

conformer  shape                                                                                           ΔE (kcal/mol)
1          C1-Si2-C5-C6 -58°; Si2-C5-C6-O7 93°; C5-C6-O8-C9 169°; C6-O8-C9-O10 172°; O8-C9-C11-C12 -59°    0.00
2          C1-Si2-C5-C6 -56°; Si2-C5-C6-O7 93°; C5-C6-O8-C9 -164°; C6-O8-C9-O10 -161°; O8-C9-C11-C12 50°   1.32
3          C1-Si2-C5-C6 57°; Si2-C5-C6-O7 88°; C5-C6-O8-C9 166°; C6-O8-C9-O10 144°; O8-C9-C11-C12 -141°    1.98
4          C1-Si2-C5-C6 54°; Si2-C5-C6-O7 -91°; C5-C6-O8-C9 -178°; C6-O8-C9-O10 115°; O8-C9-C11-C12 -180°  2.20
5          C1-Si2-C5-C6 170°; Si2-C5-C6-O7 24°; C5-C6-O8-C9 161°; C6-O8-C9-O10 157°; O8-C9-C11-C12 -48°    3.18